Conformers, calculated (isolated molecules, atoms numbered as in the SMILES, hydrogens last, from a machine-learned potential, ±0.4 kJ/mol)

CC(=O)OC(=C=O)CP(C)C

| conformer | shape | ΔE (kJ/mol) |
| --- | --- | --- |
| 1 | C1-C2-O4-C5 -178°; C2-O4-C5-C6 1°; O4-C5-C8-P9 84°; C5-C8-P9-C10 60° | 0.0 |
| 2 | C1-C2-O4-C5 -172°; C2-O4-C5-C6 -119°; O4-C5-C8-P9 42°; C5-C8-P9-C10 169° | 11.9 |
| 3 | C1-C2-O4-C5 -177°; C2-O4-C5-C6 -106°; O4-C5-C8-P9 77°; C5-C8-P9-C10 58° | 13.7 |
| 4 | C1-C2-O4-C5 -176°; C2-O4-C5-C6 -111°; O4-C5-C8-P9 62°; C5-C8-P9-C10 -175° | 14.1 |

CC(=O)OC(=C=O)Cc1cccs1

| conformer | shape | ΔE (kJ/mol) |
| --- | --- | --- |
| 1 | C1-C2-O4-C5 172°; C2-O4-C5-C6 122°; O4-C5-C8-C9 -41°; C5-C8-C9-C10 108° | 0.0 |
| 2 | C1-C2-O4-C5 -173°; C2-O4-C5-C6 -122°; O4-C5-C8-C9 42°; C5-C8-C9-C10 -109° | 0.0 |
| 3 | C1-C2-O4-C5 174°; C2-O4-C5-C6 119°; O4-C5-C8-C9 -47°; C5-C8-C9-C10 -84° | 2.3 |
| 4 | C1-C2-O4-C5 -174°; C2-O4-C5-C6 -112°; O4-C5-C8-C9 57°; C5-C8-C9-C10 29° | 3.3 |

CC(=O)OCC(=C=O)[C@@H]1CO1

| conformer | shape | ΔE (kJ/mol) |
| --- | --- | --- |
| 1 | C1-C2-O4-C5 -179°; C2-O4-C5-C6 76°; O4-C5-C6-C7 -94°; C5-C6-C9-C10 148° | 0.0 |
| 2 | C1-C2-O4-C5 180°; C2-O4-C5-C6 -75°; O4-C5-C6-C7 -80°; C5-C6-C9-C10 150° | 4.0 |
| 3 | C1-C2-O4-C5 179°; C2-O4-C5-C6 -180°; O4-C5-C6-C7 -110°; C5-C6-C9-C10 148° | 6.3 |
| 4 | C1-C2-O4-C5 -180°; C2-O4-C5-C6 179°; O4-C5-C6-C7 107°; C5-C6-C9-C10 -105° | 10.2 |

CC(=O)OCC(N)=C=O

| conformer | shape | ΔE (kJ/mol) |
| --- | --- | --- |
| 1 | C1-C2-O4-C5 -178°; C2-O4-C5-C6 176°; O4-C5-C6-N7 -71°; C5-C6-N7-H15 100° | 0.0 |
| 2 | C1-C2-O4-C5 179°; C2-O4-C5-C6 -178°; O4-C5-C6-N7 72°; C5-C6-N7-H15 132° | 0.0 |
| 3 | C1-C2-O4-C5 179°; C2-O4-C5-C6 -64°; O4-C5-C6-N7 104°; C5-C6-N7-H15 -76°; hydrogen bond N7-H···O3 2.25 Å | 0.1 |

CC(=O)OCC=C=O

| conformer | shape | ΔE (kJ/mol) |
| --- | --- | --- |
| 1 | C1-C2-O4-C5 177°; C2-O4-C5-C6 -76°; O4-C5-C6-C7 93° | 0.0 |
| 2 | C1-C2-O4-C5 -178°; C2-O4-C5-C6 72°; O4-C5-C6-C7 100° | 1.3 |
| 3 | C1-C2-O4-C5 179°; C2-O4-C5-C6 -72°; O4-C5-C6-C7 -100° | 1.3 |
| 4 | C1-C2-O4-C5 -180°; C2-O4-C5-C6 -180°; O4-C5-C6-C7 105° | 6.5 |
| 5 | C1-C2-O4-C5 179°; C2-O4-C5-C6 177°; O4-C5-C6-C7 -105° | 7.5 |

CC(C)(C)C(=C=O)CC(F)F

| conformer | shape | ΔE (kJ/mol) |
| --- | --- | --- |
| 1 | C1-C2-C5-C6 124°; C2-C5-C8-C9 101°; C5-C8-C9-F10 -175° | 0.0 |
| 2 | C1-C2-C5-C6 125°; C2-C5-C8-C9 113°; C5-C8-C9-F10 178° | 3.7 |
| 3 | C1-C2-C5-C6 95°; C2-C5-C8-C9 76°; C5-C8-C9-F10 -75° | 5.0 |